# Calculated conformers of NCc1cnc2cncnc2c1 (gas phase, atoms numbered as in the SMILES, hydrogens last, machine-learned potential, ±0.1 kcal/mol)

{"conformer": "1", "shape": "H13-N1-C2-C3 68°; N1-C2-C3-C4 55°", "energy_above_the_lowest_kcal_per_mol": 0.00}
{"conformer": "2", "shape": "H13-N1-C2-C3 -71°; N1-C2-C3-C4 166°", "energy_above_the_lowest_kcal_per_mol": 0.16}
{"conformer": "3", "shape": "H13-N1-C2-C3 -62°; N1-C2-C3-C4 75°", "energy_above_the_lowest_kcal_per_mol": 0.50}